Calculated reaction enthalpies from bond strengths (gas phase, 298.15 K, bond dissociation enthalpies in kJ/mol, ±2 kJ/mol)

C=COC(=O)Cc1ccc(C)cc1 + hydrogen sulfide (S) → C=COC(=O)CS + toluene (Cc1ccccc1); broken C-C in C=COC(=O)Cc1ccc(C)cc1 411, S-H in hydrogen sulfide (S) 380; formed C-S in C=COC(=O)CS 286, C-H in toluene (Cc1ccccc1) 472; ΔH 791 - 758 = 33 kJ/mol